## Calculated conformers of C[S@@](=O)/C(=C\[N+](=O)[O-])C1CC1 (isolated molecules, atoms numbered as in the SMILES, hydrogens last, ±0.004 eV)

{"conformer": "1", "shape": "C1-S2-C4-C5 91°; C4-C5-N6-O7 -13°; S2-C4-C9-C10 176°", "relative_energy_ev": 0.000}
{"conformer": "2", "shape": "C1-S2-C4-C5 88°; C4-C5-N6-O7 168°; S2-C4-C9-C10 -141°", "relative_energy_ev": 0.006}
{"conformer": "3", "shape": "C1-S2-C4-C5 88°; C4-C5-N6-O7 -13°; S2-C4-C9-C10 -128°", "relative_energy_ev": 0.007}
{"conformer": "4", "shape": "C1-S2-C4-C5 -96°; C4-C5-N6-O7 55°; S2-C4-C9-C10 -96°", "relative_energy_ev": 0.255}